A relaxed molecule, calculated positions (Å). Atoms in no particular order

24
C10H12OS
H -1.696 -2.801 1.865
C 2.640 0.568 -1.678
H -0.440 -2.000 -0.733
O -1.034 0.615 2.558
C 1.953 2.242 -0.094
C 0.659 1.734 -0.112
C -1.305 -1.370 -0.890
H -1.729 0.672 -1.582
C -1.708 -0.486 0.261
H 1.108 -0.795 -2.317
C 1.347 0.057 -1.694
C 2.945 1.662 -0.877
C -1.753 -1.912 2.489
H 3.407 0.112 -2.289
H -1.335 -2.112 3.473
C 0.347 0.633 -0.912
H -2.778 -1.559 2.582
S -0.761 -0.603 1.759
H 3.951 2.056 -0.857
H -2.092 -1.803 -1.488
C -1.050 0.106 -0.959
H 2.185 3.087 0.539
H -0.104 2.168 0.519
H -2.756 -0.274 0.435

SMILES: C[S@](=O)[C@@H]1C[C@@H]1c1ccccc1